# Conformers of CN(C)[C@@H]1C=C[C@@H](c2ccc([N+](=O)[O-])cc2)C=C1 (calculated, gas phase, atoms numbered as in the SMILES, hydrogens last, machine-learned potential, ±0.1 kcal/mol)

| conformer | shape | ΔE (kcal/mol) |
| --- | --- | --- |
| 1 | C1-N2-C4-C5 -70°; C6-C7-C8-C9 64°; C10-C11-N12-O13 180° | 0.00 |
| 2 | C1-N2-C4-C5 -179°; C6-C7-C8-C9 -118°; C10-C11-N12-O13 1° | 3.11 |